Bonds broken and formed, computed (gas phase, 298.15 K, bond dissociation enthalpies in kJ/mol, from a machine-learned potential, ±2 kJ/mol):

C=Cc1ccc(C)s1 + methane (C) → Cc1ccc(C)s1 + ethylene (C=C)
Broken: C-C in C=Cc1ccc(C)s1 510.6, C-H in methane (C) 438.0
Formed: C-C in Cc1ccc(C)s1 452.1, C-H in ethylene (C=C) 462.1
ΔH = 948.6 - 914.2 = 34.4 kJ/mol

O=CCCCCC=O + hydrogen ([H][H]) → 2 propanal (CCC=O)
Broken: C-C in O=CCCCCC=O 371.6, H-H in hydrogen ([H][H]) 435.4
Formed: C-H in propanal (CCC=O) 425.4, C-H in propanal (CCC=O) 425.4
ΔH = 807.0 - 850.8 = -43.8 kJ/mol

C=CCC(=O)CC(C)=O + methane (C) → 1-butene (C=CCC) + CC(=O)CC=O
Broken: C-C in C=CCC(=O)CC(C)=O 291.6, C-H in methane (C) 438.0
Formed: C-C in 1-butene (C=CCC) 313.6, C-H in CC(=O)CC=O 372.3
ΔH = 729.6 - 685.9 = 43.7 kJ/mol

N#CC(N)(CC1CC1)c1ccncc1 + bromine (BrBr) → Brc1ccncc1 + N#CC(N)(Br)CC1CC1
Broken: C-C in N#CC(N)(CC1CC1)c1ccncc1 357.5, Br-Br in bromine (BrBr) 192.5
Formed: C-Br in Brc1ccncc1 339.1, C-Br in N#CC(N)(Br)CC1CC1 224.9
ΔH = 550.0 - 564.0 = -14.0 kJ/mol